Computed interaction energies (gas phase, molecules kept rigid in the shapes that they have in contact, zero with the same shapes far apart, machine-learned potential, ±0.4 kJ/mol):

CCCCCO and pyridine (c1ccncc1), H···N

distance (Å): energy (kJ/mol)
1.54: -12.3
1.74: -29.0
1.94: -32.7
2.14: -30.8
2.34: -26.9
2.64: -20.6
2.94: -15.4
3.44: -9.4
3.94: -6.0
4.94: -2.7
5.94: -1.4
7.94: -0.6

cyclopentane (C1CCCC1) and [SiH4], C···Si

3.48: -2.9
3.68: -6.2
3.88: -7.0
4.08: -6.5
4.28: -5.7
4.58: -4.3
4.88: -3.1
5.38: -1.8
5.88: -1.0
6.88: -0.4
7.88: -0.2
9.88: 0.0

NCC[C@@H]1CO1 and trimethylamine (CN(C)C), H···N

1.86: -10.5
2.06: -21.8
2.26: -24.2
2.46: -22.9
2.66: -20.0
2.96: -15.4
3.26: -11.5
3.76: -7.0
4.26: -4.3
5.26: -1.8
6.26: -0.8
8.26: -0.2

fluoroform (FC(F)F) and fluorobenzene (Fc1ccccc1), C···C

3.07: -7.1
3.27: -13.0
3.47: -14.4
3.67: -13.7
3.87: -12.1
4.17: -9.5
4.47: -7.2
4.97: -4.6
5.47: -3.0
6.47: -1.4
7.47: -0.8
9.47: -0.3

C#C[C@@H](C)CC and acetamide (CC(N)=O), C···H

2.05: -12.9
2.25: -23.4
2.45: -25.8
2.65: -24.4
2.85: -21.5
3.15: -16.8
3.45: -12.6
3.95: -7.7
4.45: -4.8
5.45: -2.0
6.45: -0.9
8.45: -0.3

aniline (Nc1ccccc1) and chlorine (ClCl), N···Cl

2.21: -6.5
2.41: -19.6
2.61: -22.5
2.81: -20.9
3.01: -17.9
3.31: -13.2
3.61: -9.3
4.11: -5.1
4.61: -2.9
5.61: -1.0
6.61: -0.3
8.61: -0.1